Reaction enthalpies from bond strengths, computed (gas phase, 298.15 K, bond dissociation enthalpies in kcal/mol, ±0.5 kcal/mol):

CC(C)(C=O)CN + Br (hydrogen bromide) → O=CBr + CC(C)CN; broken C-C in CC(C)(C=O)CN 82.5, Br-H in Br (hydrogen bromide) 87.2; formed C-Br in O=CBr 67.7, C-H in CC(C)CN 97.1; ΔH 169.7 - 164.8 = 4.9 kcal/mol